**Interaction energies, calculated (gas phase, molecules kept rigid in the shapes that they have in contact, zero with the same shapes far apart, machine-learned potential, ±0.1 kcal/mol)**

**C[C@@H](Cl)CN and Clc1ccccc1, C···Cl**

distance (Å): interaction energy (kcal/mol)
3.41: -2.3
3.61: -3.7
3.81: -4.1
4.01: -3.9
4.21: -3.5
4.51: -2.8
4.81: -2.1
5.31: -1.4
5.81: -0.9
6.81: -0.4
7.81: -0.2
9.81: -0.1

**CSCC=S and C, S···C**

3.54: -1.0
3.74: -1.5
3.94: -1.6
4.14: -1.5
4.34: -1.4
4.64: -1.1
4.94: -0.8
5.44: -0.5
5.94: -0.3
6.94: -0.1
7.94: -0.1
9.94: 0.0

**COC=N and N#Cc1ccccc1, C···N**

2.81: -2.3
3.01: -4.4
3.21: -4.9
3.41: -4.6
3.61: -4.1
3.91: -3.2
4.21: -2.5
4.71: -1.6
5.21: -1.0
6.21: -0.5
7.21: -0.3
9.21: -0.1

**O=C(O)CBr and C#C, H···C**

1.85: -2.5
2.05: -4.8
2.25: -5.3
2.45: -5.0
2.65: -4.4
2.95: -3.4
3.25: -2.5
3.75: -1.5
4.25: -0.9
5.25: -0.3
6.25: -0.1
8.25: 0.0

**C=C=CCSC and CF, C···C**

3.12: -2.1
3.32: -3.3
3.52: -3.6
3.72: -3.5
3.92: -3.1
4.22: -2.5
4.52: -1.9
5.02: -1.2
5.52: -0.8
6.52: -0.4
7.52: -0.2
9.52: -0.1

**C=C(C)C(N)=O and F, O···H**

1.24: -2.0
1.44: -10.6
1.64: -12.4
1.84: -11.5
2.04: -9.8
2.34: -7.3
2.64: -5.3
3.14: -3.2
3.64: -2.0
4.64: -0.9
5.64: -0.5
7.64: -0.2